Calculated proton affinities of COCC=CN[N+](=O)[O-] (isolated molecules, 298.15 K, ±2 kJ/mol):

{"ion_formed": "C[OH+]CC=CN[N+](=O)[O-]", "atom": "O", "proton_affinity_kj_per_mol": 829.0}
{"ion_formed": "COCC=C[NH2+][N+](=O)[O-]", "atom": "N", "proton_affinity_kj_per_mol": 826.2}